Tautomers (calculated, gas phase, 298.15 K, machine-learned potential, ±1.7 kJ/mol)

tautomer A	tautomer B	ΔH (A to B) (kJ/mol)	ΔG (A to B) (kJ/mol)
C#Cc1ccnc(C)n1	C#CC1=NC(=C)NC=C1	100	101
C#Cc1ccnc(C)n1	C#CC1=CC=NC(=C)N1	98	99
C#Cc1ccnc(O)n1	C#Cc1ccnc(=O)[nH]1	11	10
C#Cc1ccnc(O)n1	C#Cc1cc[nH]c(=O)n1	14	13
C#Cc1ccnc(S)n1	C#Cc1ccnc(=S)[nH]1	30	30
C#Cc1ccnc(S)n1	C#Cc1cc[nH]c(=S)n1	31	31